# Computed conformers (isolated molecules, atoms numbered as in the SMILES, hydrogens last, ±0.4 kJ/mol)

## C=C[C@@H]1SCC[C@H]1O[C@@H](C)C(=O)OC

conformer	shape	ΔE (kJ/mol)
1	C1-C2-C3-S4 -110°; C6-C7-O8-C9 -172°; C7-O8-C9-C10 145°; O8-C9-C11-O12 -13°; C9-C11-O13-C14 179°	0.0
2	C1-C2-C3-S4 -120°; C6-C7-O8-C9 -91°; C7-O8-C9-C10 167°; O8-C9-C11-O12 -8°; C9-C11-O13-C14 178°	1.2
3	C1-C2-C3-S4 -118°; C6-C7-O8-C9 -92°; C7-O8-C9-C10 168°; O8-C9-C11-O12 165°; C9-C11-O13-C14 -179°	2.0
4	C1-C2-C3-S4 -119°; C6-C7-O8-C9 -178°; C7-O8-C9-C10 150°; O8-C9-C11-O12 148°; C9-C11-O13-C14 178°	2.4
5	C1-C2-C3-S4 9°; C6-C7-O8-C9 -146°; C7-O8-C9-C10 174°; O8-C9-C11-O12 102°; C9-C11-O13-C14 176°	4.8

## C=C[C@@H]1SCC[C@H]1O[C@H](C)C(=O)OC

conformer	shape	ΔE (kJ/mol)
1	C1-C2-C3-S4 -121°; C6-C7-O8-C9 -143°; C7-O8-C9-C10 -169°; O8-C9-C11-O12 7°; C9-C11-O13-C14 -179°	0.0
2	C1-C2-C3-S4 -118°; C6-C7-O8-C9 -160°; C7-O8-C9-C10 -167°; O8-C9-C11-O12 9°; C9-C11-O13-C14 -178°	0.9
3	C1-C2-C3-S4 -120°; C6-C7-O8-C9 -160°; C7-O8-C9-C10 -168°; O8-C9-C11-O12 -159°; C9-C11-O13-C14 177°	3.7
4	C1-C2-C3-S4 -117°; C6-C7-O8-C9 -77°; C7-O8-C9-C10 -152°; O8-C9-C11-O12 28°; C9-C11-O13-C14 -176°	6.9

## C#Cc1cc([N+](=O)[O-])oc1CN

conformer	shape	ΔE (kJ/mol)
1	C4-C5-N6-O7 179°; O9-C10-C11-N12 -68°; C10-C11-N12-H17 60°	0.0
2	C4-C5-N6-O7 180°; O9-C10-C11-N12 61°; C10-C11-N12-H17 -66°	4.6

## NC(=O)CCCCCC1CC1

conformer	shape	ΔE (kJ/mol)
1	H12-N1-C2-O3 4°; N1-C2-C4-C5 -141°; C2-C4-C5-C6 69°; C4-C5-C6-C7 179°; C5-C6-C7-C8 70°	0.0
2	H12-N1-C2-O3 174°; N1-C2-C4-C5 -148°; C2-C4-C5-C6 67°; C4-C5-C6-C7 -179°; C5-C6-C7-C8 -179°	1.7
3	H12-N1-C2-O3 174°; N1-C2-C4-C5 -149°; C2-C4-C5-C6 68°; C4-C5-C6-C7 -173°; C5-C6-C7-C8 -64°	2.5
4	H12-N1-C2-O3 172°; N1-C2-C4-C5 -180°; C2-C4-C5-C6 179°; C4-C5-C6-C7 -180°; C5-C6-C7-C8 179°	2.7
5	H12-N1-C2-O3 7°; N1-C2-C4-C5 -148°; C2-C4-C5-C6 69°; C4-C5-C6-C7 -173°; C5-C6-C7-C8 -65°	2.8

## O=C(Oc1cnc([N+](=O)[O-])s1)N1CC[C@@H]2SC[C@@H]2C1

conformer	shape	ΔE (kJ/mol)
1	O1-C2-O3-C4 0°; C2-O3-C4-C5 -180°; N6-C7-N8-O9 -180°; O1-C2-N12-C13 -167°	0.0
2	O1-C2-O3-C4 -3°; C2-O3-C4-C5 23°; N6-C7-N8-O9 180°; O1-C2-N12-C13 175°	10.5
3	O1-C2-O3-C4 0°; C2-O3-C4-C5 -10°; N6-C7-N8-O9 -180°; O1-C2-N12-C13 -167°	10.6
4	O1-C2-O3-C4 3°; C2-O3-C4-C5 2°; N6-C7-N8-O9 0°; O1-C2-N12-C13 10°	10.7
5	O1-C2-O3-C4 -2°; C2-O3-C4-C5 22°; N6-C7-N8-O9 -180°; O1-C2-N12-C13 -167°	10.9

## O=C(Oc1cnc([N+](=O)[O-])s1)N1CC[C@@H]2SC[C@H]2C1

conformer	shape	ΔE (kJ/mol)
1	O1-C2-O3-C4 1°; C2-O3-C4-C5 180°; N6-C7-N8-O9 -180°; O1-C2-N12-C13 174°	0.0
2	O1-C2-O3-C4 0°; C2-O3-C4-C5 -180°; N6-C7-N8-O9 0°; O1-C2-N12-C13 0°	0.1
3	O1-C2-O3-C4 -1°; C2-O3-C4-C5 -180°; N6-C7-N8-O9 180°; O1-C2-N12-C13 170°	0.1